**Calculated conformers (isolated molecules, atoms numbered as in the SMILES, hydrogens last, from a machine-learned potential, ±0.004 eV)**

**N#CCOCc1ccco1**

conformer: shape | relative energy (eV)
1: C2-C3-O4-C5 -60°; C3-O4-C5-C6 -58°; O4-C5-C6-C7 108° | 0.000
2: C2-C3-O4-C5 -64°; C3-O4-C5-C6 -64°; O4-C5-C6-C7 -87° | 0.039
3: C2-C3-O4-C5 83°; C3-O4-C5-C6 -61°; O4-C5-C6-C7 -85° | 0.070
4: C2-C3-O4-C5 -175°; C3-O4-C5-C6 -62°; O4-C5-C6-C7 -83° | 0.098
5: C2-C3-O4-C5 66°; C3-O4-C5-C6 177°; O4-C5-C6-C7 -1° | 0.116

17
N#CCOCc1ccco1 conformer 1, 0.000 eV
N 2.7100 -0.4220 2.2280
C 1.8271 -0.9981 1.7535
C 0.6949 -1.6905 1.1044
O 0.8742 -1.8170 -0.2807
C 1.0086 -0.5669 -0.9593
C -0.1444 0.3420 -0.7591
C -0.2986 1.4852 -0.0420
C -1.6618 1.8874 -0.2120
C -2.2263 0.9529 -1.0145
O -1.3205 0.0017 -1.3593
H -0.2164 -1.1396 1.3500
H 0.6179 -2.6977 1.5044
H 1.1166 -0.8352 -2.0069
H 1.9145 -0.0542 -0.6264
H 0.4675 1.9735 0.5349
H -2.1499 2.7501 0.2039
H -3.2135 0.8284 -1.4188

17
N#CCOCc1ccco1 conformer 2, 0.039 eV
N -0.6802 -3.7147 0.0231
C 0.1265 -2.8941 -0.0875
C 1.1437 -1.8299 -0.2069
O 1.3022 -1.1124 0.9885
C 0.1384 -0.3816 1.3786
C -0.2365 0.6939 0.4274
C 0.1389 1.9925 0.2988
C -0.5476 2.5027 -0.8475
C -1.2871 1.4735 -1.3280
O -1.1132 0.3617 -0.5678
H 2.1041 -2.2884 -0.4273
H 0.8628 -1.1824 -1.0405
H -0.7033 -1.0655 1.5141
H 0.3964 0.0548 2.3388
H 0.8195 2.5180 0.9451
H -0.5007 3.4971 -1.2531
H -1.9638 1.3748 -2.1560

17
N#CCOCc1ccco1 conformer 3, 0.070 eV
N -1.7552 -1.7754 -0.9551
C -0.6792 -1.5170 -1.2894
C 0.6947 -1.2260 -1.7485
O 0.9576 0.1462 -1.8761
C 1.3318 0.7803 -0.6509
C 0.2986 0.7150 0.4092
C -0.7825 1.4780 0.7106
C -1.4467 0.8276 1.7957
C -0.7170 -0.2805 2.0707
O 0.3562 -0.3663 1.2443
H 0.8149 -1.6653 -2.7362
H 1.3939 -1.7103 -1.0613
H 2.2588 0.3326 -0.2810
H 1.5203 1.8145 -0.9224
H -1.0770 2.3815 0.2070
H -2.3460 1.1377 2.2958
H -0.8230 -1.0727 2.7876

17
N#CCOCc1ccco1 conformer 4, 0.098 eV
N 3.4223 1.2225 2.6307
C 2.4045 0.9298 2.1697
C 1.1167 0.5204 1.6033
O 0.6244 1.5775 0.8167
C -0.6807 1.3068 0.3151
C -0.7510 0.1178 -0.5721
C -0.4904 -0.0777 -1.8899
C -0.7019 -1.4693 -2.1439
C -1.0742 -2.0127 -0.9598
O -1.1095 -1.0651 0.0132
H 0.4314 0.2810 2.4231
H 1.2675 -0.3871 1.0128
H -0.9559 2.1985 -0.2401
H -1.3792 1.1755 1.1471
H -0.1841 0.6791 -2.5902
H -0.5969 -1.9897 -3.0787
H -1.3429 -3.0073 -0.6569

**C(=C\c1[nH]nc2cnncc12)/c1cnccn1**

1: C1-C2-C3-N4 -180°; C2-C1-C12-C13 -179° | 0.000
2: C1-C2-C3-N4 -3°; C2-C1-C12-C13 179° | 0.040
3: C1-C2-C3-N4 -180°; C2-C1-C12-C13 0° | 0.091
4: C1-C2-C3-N4 0°; C2-C1-C12-C13 0° | 0.096

**C#CC/C=C/c1cccc(F)c1**

1: C2-C3-C4-C5 0°; C4-C5-C6-C7 -169° | 0.000
2: C2-C3-C4-C5 123°; C4-C5-C6-C7 -171° | 0.028
3: C2-C3-C4-C5 -124°; C4-C5-C6-C7 -172° | 0.029

**C#CC/C=C\c1cccc(F)c1**

1: C2-C3-C4-C5 -103°; C4-C5-C6-C7 40° | 0.000
2: C2-C3-C4-C5 102°; C4-C5-C6-C7 142° | 0.002
3: C2-C3-C4-C5 -141°; C4-C5-C6-C7 -40° | 0.027

**CN(/C=C\S)CC1CCC1**

1: C1-N2-C3-C4 83°; C3-C4-S5-H16 11°; C1-N2-C6-C7 -168°; N2-C6-C7-C8 171° | 0.000
2: C1-N2-C3-C4 151°; C3-C4-S5-H16 -12°; C1-N2-C6-C7 -67°; N2-C6-C7-C8 -64° | 0.022
3: C1-N2-C3-C4 163°; C3-C4-S5-H16 -136°; C1-N2-C6-C7 -76°; N2-C6-C7-C8 -178° | 0.049
4: C1-N2-C3-C4 154°; C3-C4-S5-H16 -15°; C1-N2-C6-C7 65°; N2-C6-C7-C8 179° | 0.052
5: C1-N2-C3-C4 180°; C3-C4-S5-H16 177°; C1-N2-C6-C7 -66°; N2-C6-C7-C8 -174° | 0.098

**OC(O)CC(F)F**

1: H8-O1-C2-O3 72°; O1-C2-O3-H10 53°; O1-C2-C4-C5 72°; C2-C4-C5-F6 -178° | 0.000
2: H8-O1-C2-O3 60°; O1-C2-O3-H10 61°; O1-C2-C4-C5 61°; C2-C4-C5-F6 63° | 0.021
3: H8-O1-C2-O3 -62°; O1-C2-O3-H10 -55°; O1-C2-C4-C5 -177°; C2-C4-C5-F6 -178° | 0.041
4: H8-O1-C2-O3 71°; O1-C2-O3-H10 57°; O1-C2-C4-C5 -49°; C2-C4-C5-F6 81° | 0.093
5: H8-O1-C2-O3 -56°; O1-C2-O3-H10 -69°; O1-C2-C4-C5 -178°; C2-C4-C5-F6 -71° | 0.132

13
OC(O)CC(F)F conformer 1, 0.000 eV
O 1.1276 -1.1201 -0.9906
C 1.0794 -0.0628 -0.0800
O 1.0559 -0.5219 1.2531
C -0.1344 0.8373 -0.2449
C -1.4143 0.1892 0.2057
F -2.4548 1.0323 -0.0097
F -1.6614 -0.9353 -0.5426
H 0.2690 -1.5545 -0.9930
H 1.9884 0.5088 -0.2694
H 1.7956 -1.1244 1.3596
H 0.0045 1.7368 0.3527
H -0.2363 1.1241 -1.2901
H -1.4193 -0.1095 1.2492

13
OC(O)CC(F)F conformer 2, 0.021 eV
O 0.9460 -0.4867 1.2930
C -0.1403 0.3115 0.8901
O -0.1036 1.5740 1.4928
C -0.0736 0.3943 -0.6205
C -0.1908 -0.9566 -1.2702
F -1.4065 -1.5007 -0.9819
F -0.1276 -0.8215 -2.6212
H 0.8956 -0.5886 2.2464
H -1.0844 -0.1267 1.2128
H 0.7095 2.0071 1.2174
H 0.8826 0.8317 -0.9114
H -0.8798 1.0266 -0.9875
H 0.5730 -1.6645 -0.9599

13
OC(O)CC(F)F conformer 3, 0.041 eV
O -1.1156 1.4126 1.1014
C -0.0717 0.5404 0.7661
O 1.1222 1.2394 0.5138
C -0.5413 -0.2459 -0.4403
C 0.4703 -1.2731 -0.8641
F 0.0342 -1.9160 -1.9790
F 0.6038 -2.2147 0.1115
H -0.8671 1.8700 1.9081
H 0.1701 -0.1275 1.5930
H 0.9312 1.8955 -0.1632
H -0.7190 0.4424 -1.2676
H -1.4756 -0.7555 -0.2114
H 1.4586 -0.8676 -1.0682

13
OC(O)CC(F)F conformer 4, 0.093 eV
O 1.5420 -0.5358 0.5427
C 0.3055 -0.9393 0.0271
O 0.4466 -1.7838 -1.0841
C -0.5638 0.2122 -0.4397
C -0.6733 1.3148 0.5788
F 0.4206 2.1226 0.5186
F -1.7494 2.0963 0.2964
H 1.9436 0.0845 -0.0728
H -0.1699 -1.4694 0.8555
H 0.9833 -2.5323 -0.8129
H -0.1541 0.6282 -1.3608
H -1.5609 -0.1660 -0.6556
H -0.7701 0.9680 1.6068